# Computed reaction enthalpies from bond strengths (isolated molecules, 298.15 K, bond dissociation enthalpies in kJ/mol, from a machine-learned potential, ±2 kJ/mol)

COC1CN1CC#N + chlorine (ClCl) -> N#CCN1CC1OCCl + hydrogen chloride (Cl); broken C-H in COC1CN1CC#N 410, Cl-Cl in chlorine (ClCl) 242; formed C-Cl in N#CCN1CC1OCCl 350, H-Cl in hydrogen chloride (Cl) 431; ΔH 652 - 781 = -129 kJ/mol

COCC1CN1[N+](=O)[O-] + chlorine (ClCl) -> hydrogen chloride (Cl) + COC(Cl)C1CN1[N+](=O)[O-]; broken H-C in COCC1CN1[N+](=O)[O-] 384, Cl-Cl in chlorine (ClCl) 242; formed H-Cl in hydrogen chloride (Cl) 431, C-Cl in COC(Cl)C1CN1[N+](=O)[O-] 332; ΔH 626 - 763 = -137 kJ/mol